Enthalpies of homolysis (calculated, isolated molecules, 298.15 K, some bonds left out, ±0.5 kcal/mol)

CCC(N)C(=O)NCC=O:

bond: radicals formed; enthalpy of homolysis (kcal/mol)
C-C: methyl radical ([CH3]) + [CH2]C(N)C(=O)NCC=O; 89.9
C-C: ethyl radical ([CH2]C) + N[CH]C(=O)NCC=O; 76.2
C-N: CC[CH]C(=O)NCC=O + amino radical ([NH2]); 81.9
C-C: CC[CH]N + O=[C]NCC=O; 83.4
C-N: CCC(N)[C]=O + [NH]CC=O; 98.3
C-N: CCC(N)C([NH])=O + [CH2]C=O; 90.8
C-C: [CH2]NC(=O)C(N)CC + formyl radical ([CH]=O); 76.6
C-H: [CH2]CC(N)C(=O)NCC=O + hydrogen atom ([H]); 100.6
C-H: C[CH]C(N)C(=O)NCC=O + hydrogen atom ([H]); 99.6
C-H: CC[C](N)C(=O)NCC=O + hydrogen atom ([H]); 82.6
N-H: CCC([NH])C(=O)NCC=O + hydrogen atom ([H]); 100.2
N-H: CCC(N)C(=O)[N]CC=O + hydrogen atom ([H]); 111.4
C-H: CCC(N)C(=O)N[CH]C=O + hydrogen atom ([H]); 79.4
C-H: CCC(N)C(=O)NC[C]=O + hydrogen atom ([H]); 90.2

COCNS(=O)(=O)CC(=O)OC:

C-O: methyl radical ([CH3]) + COC(=O)CS(=O)(=O)NC[O]; 84.4
C-O: methoxy radical (C[O]) + [CH2]NS(=O)(=O)CC(=O)OC; 83.9
C-N: [CH2]OC + COC(=O)CS([NH])(=O)=O; 91.4
N-S: COC[NH] + COC(=O)C[S](=O)=O; 77.4
C-S: COCN[S](=O)=O + [CH2]C(=O)OC; 68.5
C-C: [CH2]S(=O)(=O)NCOC + CO[C]=O; 93.2
C-O: COCNS(=O)(=O)C[C]=O + methoxy radical (C[O]); 99.9
C-O: COCNS(=O)(=O)CC([O])=O + methyl radical ([CH3]); 89.1
C-H: [CH2]OCNS(=O)(=O)CC(=O)OC + hydrogen atom ([H]); 97.4
C-H: CO[CH]NS(=O)(=O)CC(=O)OC + hydrogen atom ([H]); 95.5
N-H: COC[N]S(=O)(=O)CC(=O)OC + hydrogen atom ([H]); 106.2
C-H: COCNS(=O)(=O)[CH]C(=O)OC + hydrogen atom ([H]); 97.6

CON1CCN(N)CC1:

C-O: methyl radical ([CH3]) + NN1CCN([O])CC1; 54.6
N-O: methoxy radical (C[O]) + NN1CC[N]CC1; 55.6
N-N: CON1CC[N]CC1 + amino radical ([NH2]); 63.7
C-H: [CH2]ON1CCN(N)CC1 + hydrogen atom ([H]); 96.5
C-H: CON1[CH]CN(N)CC1 + hydrogen atom ([H]); 96.2
C-H: CON1C[CH]N(N)CC1 + hydrogen atom ([H]); 94.0
N-H: CON1CCN([NH])CC1 + hydrogen atom ([H]); 81.8